**Isomers, calculated (gas phase, 298.15 K)**

**C7H10O3 (±0.8 kJ/mol)**

isomer,enthalpy above the lowest of these (kJ/mol)
CO[C@@H]1CC[C@H](C=O)C1=O,1.5
CO[C@@H]1CC[C@@H](C=O)C1=O,0.0

**C10H10F2N2S (±3 kJ/mol)**

isomer,enthalpy above the lowest of these (kJ/mol)
N#C[C@@]1(C(F)F)CCCCc2cnsc21,37.6
N#C/C=C\[C@@H]1CCCS[C@@H]1C(F)(F)C#N,124.2
CC(F)(F)c1cc(C#N)cc(S)c1CN,0.0

**C10H12N2S (±1 kJ/mol)**

isomer,enthalpy above the lowest of these (kJ/mol)
C[C@@H]1Cc2c(C#N)nsc2[C@H](C)C1,0.0
C[C@@H]1Cc2c(C#N)nsc2[C@@H](C)C1,3.3

**C13H22BrN3O2S (±1.3 kJ/mol)**

isomer,enthalpy above the lowest of these (kJ/mol)
N[C@@H](CCBr)[C@@H](C1CCCCC1)S(=O)(=O)c1cnc[nH]1,0.8
N[C@@H](CCBr)[C@H](C1CCCCC1)S(=O)(=O)c1cnc[nH]1,0.0

**C6H11NO5S (±2 kJ/mol)**

isomer,enthalpy above the lowest of these (kJ/mol)
CO/C(CC(=O)O)=N/CS(C)(=O)=O,120.9
CC(=O)NCC(=O)[C@@H](O)S(C)(=O)=O,92.6
CS(=O)(=O)CN(C=O)CCC(=O)O,54.0
CS(=O)(=O)[C@@H]1CCC[C@@H]([N+](=O)[O-])O1,398.7
NC(=O)[C@@H]1CCC[C@H]1OS(=O)(=O)O,0.0
CC(=O)COC(=O)[C@@H](N)S(C)(=O)=O,119.8
CS(=O)(=O)CC(=O)C[C@@H](O)C(N)=O,66.8
CC(=O)OCNC(=O)CS(C)(=O)=O,36.0
CC(=O)NCOC(=O)CS(C)(=O)=O,39.0
CS(=O)(=O)[C@@H]1CN(C(=O)O)CCO1,96.6
COC(=O)COC(=N)CS(C)(=O)=O,136.0
CC(=O)COC(=O)NCS(C)(=O)=O,70.6

**C16H22ClFN2O (±1.3 kJ/mol)**

isomer,enthalpy above the lowest of these (kJ/mol)
CCc1ccc(N)c2c1C[C@@H](C(C)C)[C@H](F)[C@]2(Cl)C(N)=O,6.1
CCc1ccc(N)c2c1C[C@@H](C(C)C)[C@H](F)[C@@]2(Cl)C(N)=O,0.0
CCc1ccc(N)c2c1C[C@@H](C(C)C)[C@@H](F)[C@]2(Cl)C(N)=O,5.4
CCc1ccc(N)c2c1C[C@@H](C(C)C)[C@@H](F)[C@@]2(Cl)C(N)=O,2.7

**C14H14O2 (±1.1 kJ/mol)**

isomer,enthalpy above the lowest of these (kJ/mol)
C#CCC(=O)/C=C/[C@@H](O)c1ccc(C)cc1,0.0
C#CCC(=O)/C=C\[C@@H](O)c1ccc(C)cc1,3.9

**C12H17FN4O3S (±1.3 kJ/mol)**

isomer,enthalpy above the lowest of these (kJ/mol)
CC(=O)N[C@@H]1CCC[C@@H](S(=O)(=O)Nc2cccnc2F)N1,0.0
CC(=O)N[C@@H]1CCC[C@H](S(=O)(=O)Nc2cccnc2F)N1,18.2